Proton affinities of O=CC(=O)C=CC(O)c1ccc([N+](=O)[O-])cc1, computed (gas phase, 298.15 K, machine-learned potential, ±0.6 kcal/mol)

{"ion_formed": "O=CC(=[OH+])C=CC(O)c1ccc([N+](=O)[O-])cc1", "atom": "O", "proton_affinity_kcal_per_mol": 198.1}